# Calculated enthalpies of homolysis (isolated molecules, 298.15 K, some bonds left out, from a machine-learned potential, ±2 kJ/mol)

## O=C(O)CC(CO)CO

| bond | radicals formed | enthalpy of homolysis (kJ/mol) |
| --- | --- | --- |
| C-O | O=[C]CC(CO)CO + hydroxyl radical ([OH]) | 462.4 |
| C-C | O=[C]O + [CH2]C(CO)CO | 396.8 |
| C-C | [CH2]C(=O)O + OC[CH]CO | 369.7 |
| C-C | O=C(O)C[CH]CO + [CH2]O | 366.0 |
| C-O | [CH2]C(CO)CC(=O)O + hydroxyl radical ([OH]) | 404.2 |
| O-H | [O]C(=O)CC(CO)CO + hydrogen atom ([H]) | 463.3 |
| C-H | O=C(O)[CH]C(CO)CO + hydrogen atom ([H]) | 400.4 |
| C-H | O=C(O)C[C](CO)CO + hydrogen atom ([H]) | 407.8 |
| C-H | O=C(O)CC([CH]O)CO + hydrogen atom ([H]) | 406.0 |
| O-H | [O]CC(CO)CC(=O)O + hydrogen atom ([H]) | 448.8 |

## CC(C)CSCC1CC1

| bond | radicals formed | enthalpy of homolysis (kJ/mol) |
| --- | --- | --- |
| C-C | methyl radical ([CH3]) + C[CH]CSCC1CC1 | 365.1 |
| C-C | isopropyl radical (C[CH]C) + [CH2]SCC1CC1 | 338.9 |
| C-S | [CH2]C(C)C + [S]CC1CC1 | 310.9 |
| C-S | CC(C)C[S] + [CH2]C1CC1 | 296.7 |
| C-C | [CH2]SCC(C)C + [CH]1CC1 | 381.1 |
| C-H | [CH2]C(C)CSCC1CC1 + hydrogen atom ([H]) | 425.6 |
| C-H | C[C](C)CSCC1CC1 + hydrogen atom ([H]) | 402.7 |
| C-H | CC(C)[CH]SCC1CC1 + hydrogen atom ([H]) | 392.8 |
| C-H | CC(C)CS[CH]C1CC1 + hydrogen atom ([H]) | 384.1 |
| C-H | CC(C)CSC[C]1CC1 + hydrogen atom ([H]) | 447.0 |
| C-H | CC(C)CSCC1[CH]C1 + hydrogen atom ([H]) | 454.9 |

## COC=CO

| bond | radicals formed | enthalpy of homolysis (kJ/mol) |
| --- | --- | --- |
| C-O | methyl radical ([CH3]) + [O]C=CO | 209.4 |
| C-O | methoxy radical (C[O]) + [CH]=CO | 415.7 |
| C-O | [CH]=COC + hydroxyl radical ([OH]) | 450.6 |
| C-H | [CH2]OC=CO + hydrogen atom ([H]) | 405.7 |
| C-H | CO[C]=CO + hydrogen atom ([H]) | 465.6 |
| C-H | COC=[C]O + hydrogen atom ([H]) | 465.5 |
| O-H | COC=C[O] + hydrogen atom ([H]) | 326.5 |

## C=C(C)C(C)CC

| bond | radicals formed | enthalpy of homolysis (kJ/mol) |
| --- | --- | --- |
| C-C | C=[C]C(C)CC + methyl radical ([CH3]) | 412.6 |
| C-C | C=[C]C + C[CH]CC | 403.5 |
| C-C | C=C(C)[CH]CC + methyl radical ([CH3]) | 318.3 |
| C-C | C=C(C)[CH]C + ethyl radical ([CH2]C) | 311.7 |
| C-C | [CH2]C(C)C(=C)C + methyl radical ([CH3]) | 375.8 |
| C-H | [CH]=C(C)C(C)CC + hydrogen atom ([H]) | 467.8 |
| C-H | [CH2]C(=C)C(C)CC + hydrogen atom ([H]) | 369.8 |
| C-H | C=C(C)[C](C)CC + hydrogen atom ([H]) | 358.1 |
| C-H | [CH2]C(CC)C(=C)C + hydrogen atom ([H]) | 424.1 |
| C-H | C=C(C)C(C)[CH]C + hydrogen atom ([H]) | 412.6 |
| C-H | [CH2]CC(C)C(=C)C + hydrogen atom ([H]) | 423.4 |

## O=C(O)C1CCN(F)C1

| bond | radicals formed | enthalpy of homolysis (kJ/mol) |
| --- | --- | --- |
| C-O | O=[C]C1CCN(F)C1 + hydroxyl radical ([OH]) | 459.1 |
| C-C | O=[C]O + FN1C[CH]CC1 | 378.4 |
| F-N | O=C(O)C1CC[N]C1 + fluorine atom ([F]) | 290.1 |
| O-H | [O]C(=O)C1CCN(F)C1 + hydrogen atom ([H]) | 460.2 |
| C-H | O=C(O)[C]1CCN(F)C1 + hydrogen atom ([H]) | 380.6 |
| C-H | O=C(O)C1[CH]CN(F)C1 + hydrogen atom ([H]) | 413.6 |

## C#CCC(N)C(=O)OC

| bond | radicals formed | enthalpy of homolysis (kJ/mol) |
| --- | --- | --- |
| C-C | [C]#C + [CH2]C(N)C(=O)OC | 527.2 |
| C-C | C#C[CH2] + COC(=O)[CH]N | 251.7 |
| C-N | C#CC[CH]C(=O)OC + amino radical ([NH2]) | 342.9 |
| C-C | C#CC[CH]N + CO[C]=O | 361.8 |
| C-O | C#CCC(N)[C]=O + methoxy radical (C[O]) | 417.7 |
| C-O | C#CCC(N)C([O])=O + methyl radical ([CH3]) | 366.1 |
| C-H | [C]#CCC(N)C(=O)OC + hydrogen atom ([H]) | 557.9 |
| C-H | C#C[CH]C(N)C(=O)OC + hydrogen atom ([H]) | 383.2 |
| C-H | C#CC[C](N)C(=O)OC + hydrogen atom ([H]) | 333.8 |
| N-H | C#CCC([NH])C(=O)OC + hydrogen atom ([H]) | 427.8 |
| C-H | C#CCC(N)C(=O)O[CH2] + hydrogen atom ([H]) | 417.1 |

## CCOC(=O)NCO

| bond | radicals formed | enthalpy of homolysis (kJ/mol) |
| --- | --- | --- |
| C-C | methyl radical ([CH3]) + [CH2]OC(=O)NCO | 378.5 |
| C-O | ethyl radical ([CH2]C) + [O]C(=O)NCO | 380.7 |
| C-O | CC[O] + O=[C]NCO | 423.0 |
| C-N | CCO[C]=O + [NH]CO | 429.7 |
| C-N | CCOC([NH])=O + [CH2]O | 411.9 |
| C-O | [CH2]NC(=O)OCC + hydroxyl radical ([OH]) | 391.1 |
| C-H | [CH2]COC(=O)NCO + hydrogen atom ([H]) | 430.5 |
| C-H | C[CH]OC(=O)NCO + hydrogen atom ([H]) | 409.8 |
| N-H | CCOC(=O)[N]CO + hydrogen atom ([H]) | 456.2 |
| C-H | CCOC(=O)N[CH]O + hydrogen atom ([H]) | 395.1 |
| O-H | CCOC(=O)NC[O] + hydrogen atom ([H]) | 449.8 |

## OC1CCCC(Cl)O1

| bond | radicals formed | enthalpy of homolysis (kJ/mol) |
| --- | --- | --- |
| C-O | hydroxyl radical ([OH]) + ClC1CCC[CH]O1 | 418.8 |
| C-Cl | OC1CCC[CH]O1 + chlorine atom ([Cl]) | 354.3 |
| O-H | [O]C1CCCC(Cl)O1 + hydrogen atom ([H]) | 442.3 |
| C-H | O[C]1CCCC(Cl)O1 + hydrogen atom ([H]) | 398.1 |
| C-H | OC1[CH]CCC(Cl)O1 + hydrogen atom ([H]) | 425.6 |
| C-H | OC1C[CH]CC(Cl)O1 + hydrogen atom ([H]) | 417.2 |
| C-H | OC1CCC[C](Cl)O1 + hydrogen atom ([H]) | 403.7 |